# Reaction enthalpies from bond strengths (computed, gas phase, 298.15 K, bond dissociation enthalpies in kJ/mol, ±2 kJ/mol)

C=Cc1coc(SC)n1 + methane (C) -> propene (C=CC) + CSc1ncco1
Broken: C-C in C=Cc1coc(SC)n1 521.1, C-H in methane (C) 438.0
Formed: C-C in propene (C=CC) 423.0, C-H in CSc1ncco1 497.8
ΔH = 959.1 - 920.8 = 38.3 kJ/mol